Calculated tautomeric equilibria (isolated molecules, 298.15 K, machine-learned potential, ±0.03 eV)

tautomer A,tautomer B,ΔH (A to B) (eV),ΔG (A to B) (eV)
CC(=O)OCC(=O)N(C)CS(C)(=O)=O,C=C(O)OC=C(O)N(C)CS(C)(=O)=O,2.169,2.182
CC(=O)OCC(=O)N(C)CS(C)(=O)=O,CC(=O)OC=C(O)N(C)CS(C)(=O)=O,1.074,1.055
CC(=O)OCC(=O)N(C)CS(C)(=O)=O,C=C(O)OCC(=O)N(C)CS(C)(=O)=O,1.257,1.255
O=C(O)CNC(=O)c1cccc(F)c1,O=C(NC=C(O)O)c1cccc(F)c1,0.862,0.911
O=C(O)CNC(=O)c1cccc(F)c1,O=C(O)CN=C(O)c1cccc(F)c1,0.558,0.603
O=C(O)CNC(=O)c1cccc(F)c1,OC(O)=CN=C(O)c1cccc(F)c1,1.331,1.341
CCNC(=O)OCC=O,CCNC(=O)OC=CO,0.283,0.298
CCNC(=O)OCC=O,CCN=C(O)OC=CO,1.190,1.181
CCNC(=O)OCC=O,CCN=C(O)OCC=O,0.845,0.849